# Vibrations (calculated, isolated molecules, harmonic)

## CC(=O)N[C@@H](CCN)C(=O)O, C6H12N2O3

Vibrational wavenumbers, cm⁻¹: 48, 75, 81, 96, 101, 180, 211, 237, 266, 310, 359, 371, 413, 492, 516, 550, 635, 651, 678, 755, 791, 887, 924, 937, 997, 1011, 1016, 1048, 1062, 1098, 1120, 1163, 1186, 1238, 1270, 1291, 1304, 1358, 1378, 1401, 1419, 1436, 1479, 1491, 1496, 1501, 1535, 1546, 1657, 1730, 1822, 3035, 3056, 3058, 3068, 3085, 3111, 3139, 3157, 3247, 3497, 3582, 3612
Zero-point energy: 510 kJ/mol
Entropy at 298.15 K (vibrations below 60 cm^-1 counted as 60): 452.0 J/(mol K)
Rotational constants (GHz): 1.602, 0.739, 0.567

## CC(=O)N[C@@H](C[N+](=O)[O-])C(=O)O, C5H8N2O5

Vibrational wavenumbers, cm⁻¹: 27, 46, 57, 80, 104, 107, 142, 192, 239, 325, 355, 393, 472, 507, 516, 582, 606, 617, 636, 656, 692, 813, 868, 915, 974, 990, 1025, 1063, 1083, 1168, 1214, 1239, 1274, 1316, 1344, 1379, 1405, 1416, 1422, 1476, 1480, 1496, 1544, 1619, 1743, 1831, 3034, 3061, 3111, 3141, 3162, 3186, 3626, 3774
Zero-point energy: 392 kJ/mol
Entropy at 298.15 K (vibrations below 60 cm^-1 counted as 60): 469.1 J/(mol K)
Rotational constants (GHz): 1.132, 0.766, 0.572